Reaction enthalpies from bond strengths (computed, gas phase, 298.15 K, bond dissociation enthalpies in kJ/mol, ±2 kJ/mol):

CNC(=O)OCN + N -> NCN + CNC(=O)O: ΔH 12.2 kJ/mol
  broken: C-O in CNC(=O)OCN 366.8, N-H in N 448.6
  formed: C-N in NCN 342.5, O-H in CNC(=O)O 460.7

CNC(=O)OCN(C)C + Cl -> CNCl + CN(C)COC=O: ΔH 194.4 kJ/mol
  broken: N-C in CNC(=O)OCN(C)C 417.3, Cl-H in Cl 431.1
  formed: N-Cl in CNCl 248.8, C-H in CN(C)COC=O 405.2

CNC(=O)OCOC + C -> CNC + COCOC=O: ΔH 108.8 kJ/mol
  broken: N-C in CNC(=O)OCOC 418.0, C-H in C 438.0
  formed: N-C in CNC 339.8, C-H in COCOC=O 407.4